## Bond lengths and angles (calculated, gas phase, atoms numbered as in the SMILES, hydrogens last)

### C=C[C@H](C=O)O/C=C/Br

| bond | length (Å) |
| --- | --- |
| C1=C2 | 1.330 |
| C2-C3 | 1.499 |
| C3-C4 | 1.525 |
| C4=O5 | 1.203 |
| C3-O6 | 1.413 |
| O6-C7 | 1.357 |
| C7=C8 | 1.334 |
| C8-Br9 | 1.881 |
| C1-H10 | 1.079 |
| C1-H11 | 1.080 |
| C2-H12 | 1.082 |
| C3-H13 | 1.094 |
| C4-H14 | 1.104 |
| C7-H15 | 1.080 |
| C8-H16 | 1.076 |

| angle | value (degrees) |
| --- | --- |
| C1-C2-C3 | 124.4 |
| C2-C3-C4 | 107.4 |
| C2-C3-O6 | 109.3 |
| C4-C3-O6 | 110.0 |
| C3-C4-O5 | 123.1 |
| C3-O6-C7 | 116.0 |
| O6-C7-C8 | 126.8 |
| C7-C8-Br9 | 119.5 |

### CN[C@H](N)c1cc(NC(C)(C)C)c(NC(=O)c2ccccc2)cn1

| bond | length (Å) |
| --- | --- |
| C1-N2 | 1.457 |
| N2-C3 | 1.452 |
| C3-N4 | 1.458 |
| C3-C5 | 1.521 |
| C5:C6 | 1.386 |
| C6:C7 | 1.402 |
| C7-N8 | 1.367 |
| N8-C9 | 1.470 |
| C9-C10 | 1.531 |
| C9-C11 | 1.527 |
| C9-C12 | 1.527 |
| C7:C13 | 1.415 |
| C13-N14 | 1.420 |
| N14-C15 | 1.360 |
| C15=O16 | 1.225 |
| C15-C17 | 1.495 |
| C17:C18 | 1.395 |
| C18:C19 | 1.390 |
| C19:C20 | 1.390 |
| C20:C21 | 1.392 |
| C21:C22 | 1.388 |
| C13:C23 | 1.385 |
| C23:N24 | 1.332 |
| N24:C5 | 1.336 |
| C22:C17 | 1.394 |
| C1-H25 | 1.090 |
| C1-H26 | 1.095 |
| C1-H27 | 1.088 |
| N2-H28 | 1.015 |
| C3-H29 | 1.098 |
| N4-H30 | 1.010 |
| N4-H31 | 1.014 |
| C6-H32 | 1.074 |
| N8-H33 | 1.011 |
| C10-H34 | 1.090 |
| C10-H35 | 1.090 |
| C10-H36 | 1.087 |
| C11-H37 | 1.091 |
| C11-H38 | 1.089 |
| C11-H39 | 1.090 |
| C12-H40 | 1.090 |
| C12-H41 | 1.087 |
| C12-H42 | 1.089 |
| N14-H43 | 1.006 |
| C18-H44 | 1.082 |
| C19-H45 | 1.081 |
| C20-H46 | 1.081 |
| C21-H47 | 1.080 |
| C22-H48 | 1.080 |
| C23-H49 | 1.085 |

| angle | value (degrees) |
| --- | --- |
| C1-N2-C3 | 112.2 |
| N2-C3-N4 | 112.9 |
| N2-C3-C5 | 110.1 |
| N4-C3-C5 | 109.2 |
| C3-C5-C6 | 120.1 |
| C3-C5-N24 | 116.4 |
| C6-C5-N24 | 123.5 |
| C5-C6-C7 | 120.9 |
| C6-C7-N8 | 124.9 |
| C6-C7-C13 | 115.2 |
| N8-C7-C13 | 119.8 |
| C7-N8-C9 | 126.6 |
| N8-C9-C10 | 112.2 |
| N8-C9-C11 | 104.6 |